Bond strengths (computed, isolated molecules, 298.15 K, machine-learned potential, ±0.5 kcal/mol)

O=Cc1cnccc1S:

| bond | radicals formed | bond dissociation enthalpy (kcal/mol) |
| --- | --- | --- |
| S-H | O=Cc1cnccc1[S] + [H] | 84.4 |
| C-S | O=Cc1[c]ccnc1 + [SH] | 90.5 |
| C-H | O=[C]c1cnccc1S + [H] | 91.8 |
| C-C | [CH]=O + Sc1[c]cncc1 | 100.4 |
| C-H | O=Cc1[c]nccc1S + [H] | 106.8 |
| C-H | O=Cc1cn[c]cc1S + [H] | 108.2 |
| C-H | O=Cc1cnc[c]c1S + [H] | 114.3 |

O=[N+]([O-])c1ccncc1-c1ccccc1:

| bond | radicals formed | bond dissociation enthalpy (kcal/mol) |
| --- | --- | --- |
| C-N | O=[N+][O-] + [c]1ccncc1-c1ccccc1 | 66.8 |
| C-H | O=[N+]([O-])c1ccn[c]c1-c1ccccc1 + [H] | 107.9 |
| C-H | O=[N+]([O-])c1c[c]ncc1-c1ccccc1 + [H] | 108.5 |
| C-H | O=[N+]([O-])c1ccncc1-c1c[c]ccc1 + [H] | 113.0 |
| C-H | O=[N+]([O-])c1ccncc1-c1cc[c]cc1 + [H] | 113.2 |
| C-H | O=[N+]([O-])c1ccncc1-c1[c]cccc1 + [H] | 113.3 |
| C-H | O=[N+]([O-])c1[c]cncc1-c1ccccc1 + [H] | 115.6 |
| C-C | O=[N+]([O-])c1[c]cncc1 + [c]1ccccc1 | 117.7 |

O=[N+]([O-])c1ccncc1Br:

| bond | radicals formed | bond dissociation enthalpy (kcal/mol) |
| --- | --- | --- |
| C-N | O=[N+][O-] + Brc1[c]ccnc1 | 65.5 |
| C-Br | O=[N+]([O-])c1[c]cncc1 + [Br] | 78.4 |
| C-H | O=[N+]([O-])c1ccn[c]c1Br + [H] | 109.0 |
| C-H | O=[N+]([O-])c1c[c]ncc1Br + [H] | 109.1 |
| C-H | O=[N+]([O-])c1[c]cncc1Br + [H] | 115.7 |

O=[N+]([O-])c1ccncc1C(F)(F)F:

| bond | radicals formed | bond dissociation enthalpy (kcal/mol) |
| --- | --- | --- |
| C-N | O=[N+][O-] + FC(F)(F)c1[c]ccnc1 | 64.1 |
| C-C | O=[N+]([O-])c1[c]cncc1 + F[C](F)F | 104.9 |
| C-H | O=[N+]([O-])c1c[c]ncc1C(F)(F)F + [H] | 108.8 |
| C-H | O=[N+]([O-])c1ccn[c]c1C(F)(F)F + [H] | 109.0 |
| C-H | O=[N+]([O-])c1[c]cncc1C(F)(F)F + [H] | 116.4 |
| C-F | O=[N+]([O-])c1ccncc1[C](F)F + [F] | 117.3 |